## Computed enthalpies of homolysis of CCCN=CCOC (gas phase, 298.15 K, ±0.5 kcal/mol)

bond	radicals formed	enthalpy of homolysis (kcal/mol)
C-C	[CH3] (methyl radical) + [CH2]CN=CCOC	90.2
C-C	[CH2]C (ethyl radical) + [CH2]N=CCOC	77.5
C-N	[CH2]CC + COCC=[N]	75.3
C-C	[CH]=NCCC + [CH2]OC	85.0
C-O	[CH2]C=NCCC + C[O] (methoxy radical)	72.7
C-O	CCCN=CC[O] + [CH3] (methyl radical)	83.5
C-H	[CH2]CCN=CCOC + [H] (hydrogen atom)	101.5
C-H	C[CH]CN=CCOC + [H] (hydrogen atom)	99.5
C-H	CC[CH]N=CCOC + [H] (hydrogen atom)	86.0
C-H	CCCN=[C]COC + [H] (hydrogen atom)	97.1
C-H	CCCN=C[CH]OC + [H] (hydrogen atom)	82.1
C-H	[CH2]OCC=NCCC + [H] (hydrogen atom)	96.3